Computed bond strengths of C1CC2CSCC2CN1 (gas phase, 298.15 K, from a machine-learned potential, ±2 kJ/mol):

| bond | radicals formed | bond dissociation enthalpy (kJ/mol) |
| --- | --- | --- |
| C-H | [CH]1CNCC2CSCC12 + [H] | 421 |
| C-H | C1CC2CSC[C]2CN1 + [H] | 410 |
| C-H | C1C[C]2CSCC2CN1 + [H] | 405 |
| N-H | C1CC2CSCC2C[N]1 + [H] | 401 |
| C-H | [CH]1SCC2CNCCC12 + [H] | 387 |
| C-H | [CH]1CC2CSCC2CN1 + [H] | 384 |
| C-H | [CH]1NCCC2CSCC12 + [H] | 383 |
| C-H | [CH]1SCC2CCNCC12 + [H] | 383 |